Computed electron affinities of radicals (gas phase, 298.15 K, machine-learned potential, ±0.5 kcal/mol)

radical                               anion                                  electron affinity (kcal/mol)
CSC1=C[N]C(S(C)(=O)=O)=N1             CSc1c[n-]c(S(C)(=O)=O)n1               75.8
[CH2]S(=O)(=O)c1nc(SC)c[nH]1          [CH2-]S(=O)(=O)c1nc(SC)c[nH]1          62.3
[CH2]C(=O)OCC(=O)Nc1cccc(C(F)(F)F)c1  [CH2-]C(=O)OCC(=O)Nc1cccc(C(F)(F)F)c1  64.4
CC(=O)O[CH]C(=O)Nc1cccc(C(F)(F)F)c1   CC(=O)O[CH-]C(=O)Nc1cccc(C(F)(F)F)c1   49.6
CC(=O)OCC(=O)[N]c1cccc(C(F)(F)F)c1    CC(=O)OCC(=O)[N-]c1cccc(C(F)(F)F)c1    75.4
[C]#Cc1cccc(NCC(=O)O)c1               [C-]#Cc1cccc(NCC(=O)O)c1               77.0
C#Cc1cccc([N]CC(=O)O)c1               C#Cc1cccc([N-]CC(=O)O)c1               62.5
C#Cc1cccc(N[CH]C(=O)O)c1              C#Cc1cccc(N[CH-]C(=O)O)c1              36.6
C=CCC([NH])CCl                        C=CCC([NH-])CCl                        34.0
C=C([O])CN                            C=C([O-])CN                            46.1
N#C[C](O)C(=O)OCBr                    N#C[C-](O)C(=O)OCBr                    62.4
N#CC([O])C(=O)OCBr                    N#CC([O-])C(=O)OCBr                    84.3
[O]B(O)c1ncco1                        [O-]B(O)c1ncco1                        81.9
CSc1cccc([N]C(=O)CC(C)C)c1            CSc1cccc([N-]C(=O)CC(C)C)c1            65.7
CSc1cccc(NC(=O)[CH]C(C)C)c1           CSc1cccc(NC(=O)[CH-]C(C)C)c1           44.8
C1CCC2CCC2[N]C1                       C1CCC2CCC2[N-]C1                       19.8